**Bonds broken and formed, computed (isolated molecules, 298.15 K, bond dissociation enthalpies in kJ/mol, ±2 kJ/mol)**

COc1cccnc1OC + chlorine, ClCl → hydrogen chloride, Cl + COc1ccc(Cl)nc1OC
Broken: H-C in COc1cccnc1OC 457, Cl-Cl in chlorine, ClCl 242
Formed: H-Cl in hydrogen chloride, Cl 431, C-Cl in COc1ccc(Cl)nc1OC 395
ΔH = 699 - 826 = -127 kJ/mol